## Bond dissociation enthalpies (computed, gas phase, 298.15 K, ±0.5 kcal/mol)

### NCc1nccc(Cl)n1

{"bond": "C-H", "radicals_formed": "NCc1nc[c]c(Cl)n1 + [H]", "bond_dissociation_enthalpy_kcal_per_mol": 116.1}
{"bond": "C-H", "radicals_formed": "NCc1n[c]cc(Cl)n1 + [H]", "bond_dissociation_enthalpy_kcal_per_mol": 107.1}
{"bond": "N-H", "radicals_formed": "[NH]Cc1nccc(Cl)n1 + [H]", "bond_dissociation_enthalpy_kcal_per_mol": 100.3}
{"bond": "C-C", "radicals_formed": "[CH2]N + Clc1ccn[c]n1", "bond_dissociation_enthalpy_kcal_per_mol": 95.8}
{"bond": "C-Cl", "radicals_formed": "NCc1n[c]ccn1 + [Cl]", "bond_dissociation_enthalpy_kcal_per_mol": 92.0}
{"bond": "C-N", "radicals_formed": "[NH2] + [CH2]c1nccc(Cl)n1", "bond_dissociation_enthalpy_kcal_per_mol": 76.1}
{"bond": "C-H", "radicals_formed": "N[CH]c1nccc(Cl)n1 + [H]", "bond_dissociation_enthalpy_kcal_per_mol": 75.2}

### Cc1ccc(CCN=[N+]=[N-])cc1

{"bond": "C-H", "radicals_formed": "Cc1c[c]c(CCN=[N+]=[N-])cc1 + [H]", "bond_dissociation_enthalpy_kcal_per_mol": 112.8}
{"bond": "C-H", "radicals_formed": "Cc1[c]cc(CCN=[N+]=[N-])cc1 + [H]", "bond_dissociation_enthalpy_kcal_per_mol": 112.6}
{"bond": "C-C", "radicals_formed": "Cc1cc[c]cc1 + [CH2]CN=[N+]=[N-]", "bond_dissociation_enthalpy_kcal_per_mol": 104.7}
{"bond": "C-C", "radicals_formed": "[CH3] + [N-]=[N+]=NCCc1cc[c]cc1", "bond_dissociation_enthalpy_kcal_per_mol": 103.5}
{"bond": "C-H", "radicals_formed": "Cc1ccc(C[CH]N=[N+]=[N-])cc1 + [H]", "bond_dissociation_enthalpy_kcal_per_mol": 91.9}
{"bond": "C-H", "radicals_formed": "[CH2]c1ccc(CCN=[N+]=[N-])cc1 + [H]", "bond_dissociation_enthalpy_kcal_per_mol": 89.5}
{"bond": "C-H", "radicals_formed": "Cc1ccc([CH]CN=[N+]=[N-])cc1 + [H]", "bond_dissociation_enthalpy_kcal_per_mol": 89.2}
{"bond": "C-N", "radicals_formed": "[CH2]Cc1ccc(C)cc1 + [N]=[N+]=[N-]", "bond_dissociation_enthalpy_kcal_per_mol": 73.6}
{"bond": "C-C", "radicals_formed": "[CH2]c1ccc(C)cc1 + [CH2]N=[N+]=[N-]", "bond_dissociation_enthalpy_kcal_per_mol": 70.0}

### CCc1cocc1OC

{"bond": "C-H", "radicals_formed": "CCc1co[c]c1OC + [H]", "bond_dissociation_enthalpy_kcal_per_mol": 120.3}
{"bond": "C-H", "radicals_formed": "CCc1[c]occ1OC + [H]", "bond_dissociation_enthalpy_kcal_per_mol": 119.4}
{"bond": "C-C", "radicals_formed": "[CH2]C + COc1[c]coc1", "bond_dissociation_enthalpy_kcal_per_mol": 110.9}
{"bond": "C-O", "radicals_formed": "CCc1[c]coc1 + C[O]", "bond_dissociation_enthalpy_kcal_per_mol": 105.2}
{"bond": "C-H", "radicals_formed": "[CH2]Cc1cocc1OC + [H]", "bond_dissociation_enthalpy_kcal_per_mol": 102.2}
{"bond": "C-H", "radicals_formed": "[CH2]Oc1cocc1CC + [H]", "bond_dissociation_enthalpy_kcal_per_mol": 98.2}
{"bond": "C-H", "radicals_formed": "C[CH]c1cocc1OC + [H]", "bond_dissociation_enthalpy_kcal_per_mol": 88.3}
{"bond": "C-C", "radicals_formed": "[CH3] + [CH2]c1cocc1OC", "bond_dissociation_enthalpy_kcal_per_mol": 78.5}
{"bond": "C-O", "radicals_formed": "CCc1cocc1[O] + [CH3]", "bond_dissociation_enthalpy_kcal_per_mol": 58.8}

### CN(C)CC(C)(C)C1CC1

{"bond": "C-H", "radicals_formed": "CN(C)CC(C)(C)C1[CH]C1 + [H]", "bond_dissociation_enthalpy_kcal_per_mol": 108.2}
{"bond": "C-H", "radicals_formed": "CN(C)CC(C)(C)[C]1CC1 + [H]", "bond_dissociation_enthalpy_kcal_per_mol": 105.6}
{"bond": "C-H", "radicals_formed": "[CH2]C(C)(CN(C)C)C1CC1 + [H]", "bond_dissociation_enthalpy_kcal_per_mol": 101.7}
{"bond": "C-H", "radicals_formed": "CN(C)[CH]C(C)(C)C1CC1 + [H]", "bond_dissociation_enthalpy_kcal_per_mol": 94.6}
{"bond": "C-C", "radicals_formed": "C[C](C)CN(C)C + [CH]1CC1", "bond_dissociation_enthalpy_kcal_per_mol": 92.9}
{"bond": "C-H", "radicals_formed": "[CH2]N(C)CC(C)(C)C1CC1 + [H]", "bond_dissociation_enthalpy_kcal_per_mol": 91.2}
{"bond": "C-C", "radicals_formed": "C[C](CN(C)C)C1CC1 + [CH3]", "bond_dissociation_enthalpy_kcal_per_mol": 82.7}
{"bond": "C-N", "radicals_formed": "C[N]C + [CH2]C(C)(C)C1CC1", "bond_dissociation_enthalpy_kcal_per_mol": 78.6}
{"bond": "C-N", "radicals_formed": "[CH3] + C[N]CC(C)(C)C1CC1", "bond_dissociation_enthalpy_kcal_per_mol": 75.9}
{"bond": "C-C", "radicals_formed": "[CH2]N(C)C + C[C](C)C1CC1", "bond_dissociation_enthalpy_kcal_per_mol": 74.8}